**Isomers, calculated (gas phase, 298.15 K, ±0.013 eV)**

C15H26N2OS

isomer: enthalpy above the lowest of these (eV)
C(=N\[C@H]1CC[C@H]2CCCN[C@@H]2SC1)/[C@H]1CCCCO1: 0.000
C(=N/[C@H]1CC[C@@H]2CCCN[C@@H]2SC1)/[C@H]1CCCCO1: 0.120
C(=N/[C@H]1CC[C@@H]2CCCN[C@H]2SC1)/[C@H]1CCCCO1: 0.239
C(=N/[C@H]1CC[C@@H]2CCCN[C@@H]2SC1)/[C@@H]1CCCCO1: 0.279

C5H8ClN5O2S

NCN(O)[C@]1(NO)c2nsnc2[C@H]1Cl: 0.070
NCN(O)[C@]1(NO)c2nsnc2[C@@H]1Cl: 0.000

C3H7NO2

CN(C)/C=[O+]\[O-]: 4.461
CNC(=O)CO: 0.000
N[C@H](O)CC=O: 0.402
C[C@](N)(O)C=O: 0.298
NCCOC=O: 0.314
ONC1COC1: 3.162

C4H8O4S

COCOC(=O)OCS: 0.692
CS(=O)(=O)CO/C=C\O: 1.912
CS(=O)(=O)C[C@H](O)C=O: 1.034
CC(=O)OOC[S@](C)=O: 3.615
CS(=O)(=O)CCC(=O)O: 0.000